# Bond lengths and angles, calculated (gas phase, atoms numbered as in the SMILES, hydrogens last)

## CO[C@@H]1CCC=C[C@H]1c1ccc(Cl)cc1

bond,length (Å)
C1-O2,1.410
O2-C3,1.415
C3-C4,1.520
C4-C5,1.524
C5-C6,1.500
C6=C7,1.334
C7-C8,1.507
C8-C9,1.510
C9:C10,1.395
C10:C11,1.390
C11:C12,1.388
C12-Cl13,1.733
C12:C14,1.388
C14:C15,1.390
C8-C3,1.528
C15:C9,1.393

angle,value (degrees)
C1-O2-C3,113.0
O2-C3-C4,111.9
O2-C3-C8,107.0
C4-C3-C8,110.8
C3-C4-C5,110.6
C4-C5-C6,111.2
C5-C6-C7,123.2
C6-C7-C8,124.1
C7-C8-C9,112.1
C7-C8-C3,110.7
C9-C8-C3,110.5
C8-C9-C10,120.8
C8-C9-C15,120.7
C10-C9-C15,118.5

## C[Si](C)(C)C[C@@H](Br)[C@H]1CO1

bond,length (Å)
C1-Si2,1.869
Si2-C3,1.866
Si2-C4,1.868
Si2-C5,1.891
C5-C6,1.514
C6-Br7,1.966
C6-C8,1.507
C8-C9,1.457
C9-O10,1.435
O10-C8,1.428

angle,value (degrees)
C1-Si2-C3,108.9
C1-Si2-C4,109.9
C1-Si2-C5,107.0
C3-Si2-C4,110.1
C3-Si2-C5,111.7
C4-Si2-C5,109.2
Si2-C5-C6,116.6
C5-C6-Br7,111.0
C5-C6-C8,116.2
Br7-C6-C8,105.6
C6-C8-C9,122.9
C6-C8-O10,115.7
C9-C8-O10,59.6
C8-C9-O10,59.1

## CCCNS(=O)(=O)CC

bond,length (Å)
C1-C2,1.521
C2-C3,1.520
C3-N4,1.463
N4-S5,1.636
S5=O6,1.431
S5=O7,1.430
S5-C8,1.771
C8-C9,1.517

angle,value (degrees)
C1-C2-C3,111.3
C2-C3-N4,114.2
C3-N4-S5,119.9
N4-S5-O6,109.8
N4-S5-O7,106.1
N4-S5-C8,103.4
O6-S5-O7,121.2
O6-S5-C8,106.6
O7-S5-C8,108.5
S5-C8-C9,113.1

## CP(C)[C@@](N)(C#N)Cc1ccc([N+](=O)[O-])cc1

bond,length (Å)
C1-P2,1.829
P2-C3,1.834
P2-C4,1.886
C4-N5,1.458
C4-C6,1.465
C6#N7,1.158
C4-C8,1.552
C8-C9,1.502
C9:C10,1.397
C10:C11,1.388
C11:C12,1.386
C12-N13,1.469
N13=O14,1.222
N13-O15,1.222
C12:C16,1.385
C16:C17,1.389
C17:C9,1.396

angle,value (degrees)
C1-P2-C3,99.7
C1-P2-C4,100.2
C3-P2-C4,100.9
P2-C4-N5,105.3
P2-C4-C6,109.8
P2-C4-C8,108.8
N5-C4-C6,108.7
N5-C4-C8,115.1
C6-C4-C8,109.0
C4-C6-N7,176.1
C4-C8-C9,112.8
C8-C9-C10,120.6
C8-C9-C17,120.3
C10-C9-C17,119.0

## COC(=O)c1c(C(F)F)ncc(CF)c1C#N

bond,length (Å)
C1-O2,1.437
O2-C3,1.328
C3=O4,1.202
C3-C5,1.498
C5:C6,1.396
C6-C7,1.509
C7-F8,1.353
C7-F9,1.358
C6:N10,1.331
N10:C11,1.334
C11:C12,1.389
C12-C13,1.501
C13-F14,1.378
C12:C15,1.396
C15-C16,1.437
C16#N17,1.158
C15:C5,1.395

angle,value (degrees)
C1-O2-C3,114.3
O2-C3-O4,125.8
O2-C3-C5,111.3
O4-C3-C5,122.9
C3-C5-C6,123.5
C3-C5-C15,119.2
C6-C5-C15,117.3
C5-C6-C7,123.3
C5-C6-N10,123.3
C7-C6-N10,113.4
C6-C7-F8,110.8
C6-C7-F9,110.7
F8-C7-F9,107.4
C6-N10-C11,118.6

## CC(C)(C)N1CCC(C(=O)O)CC1

bond,length (Å)
C1-C2,1.529
C2-C3,1.529
C2-C4,1.532
C2-N5,1.484
N5-C6,1.460
C6-C7,1.521
C7-C8,1.518
C8-C9,1.504
C9=O10,1.203
C9-O11,1.353
C8-C12,1.530
C12-C13,1.521
C13-N5,1.458

angle,value (degrees)
C1-C2-C3,107.1
C1-C2-C4,109.2
C1-C2-N5,108.9
C3-C2-C4,109.2
C3-C2-N5,108.9
C4-C2-N5,113.3
C2-N5-C6,114.4
C2-N5-C13,114.3
C6-N5-C13,109.0
N5-C6-C7,110.8
C6-C7-C8,110.4
C7-C8-C9,112.1
C7-C8-C12,109.4
C9-C8-C12,110.5